Isomers, calculated (gas phase, 298.15 K, from a machine-learned potential, ±0.9 kJ/mol):

C10H14O

isomer: relative enthalpy (kJ/mol)
- C=C/C=C/C=C/C=C/COC: 0
- C=C/C=C/C=C\C=C\COC: 4
- C=C/C=C/C=C/C=C\COC: 5
- C=C/C=C/C=C\C=C/COC: 12

C9H15NO

- CC(C)(C)[C@H]1C[C@H](C#N)CO1: 0
- CC(C)(C)[C@H]1C[C@@H](C#N)CO1: 1